**Geometry and vibrations (computed, isolated molecules, Å, at the energy minimum)**

COC(=O)c1ccc2ncc(CCO)cc2n1, C12H12N2O3:

Frequencies (harmonic, cm-1): 28, 34, 65, 78, 108, 127, 150, 167, 181, 256, 276, 305, 310, 326, 339, 413, 423, 442, 481, 510, 521, 590, 623, 628, 678, 722, 773, 787, 828, 831, 870, 881, 925, 946, 966, 970, 1002, 1012, 1020, 1057, 1092, 1125, 1157, 1178, 1185, 1203, 1215, 1225, 1239, 1255, 1324, 1352, 1366, 1375, 1390, 1411, 1422, 1439, 1476, 1482, 1486, 1497, 1506, 1515, 1534, 1605, 1641, 1659, 1772, 3013, 3047, 3066, 3104, 3113, 3144, 3148, 3184, 3191, 3206, 3229, 3822
Zero-point energy: 143.0 kcal/mol
Entropy at 298.15 K (vibrations below 60 cm^-1 counted as 60): 518.9 J/(mol K)
Rotational constants (GHz): 0.948, 0.236, 0.198

29
COC(=O)c1ccc2ncc(CCO)cc2n1 C12H12N2O3
C -2.2408 1.1830 -4.6729
O -1.5989 0.9488 -3.4144
C -0.3541 1.4100 -3.3477
O 0.2117 1.9750 -4.2532
C 0.3004 1.1609 -2.0197
C 1.6422 1.5875 -1.8750
C 2.2707 1.3805 -0.6781
C 1.5560 0.7529 0.3646
N 2.1696 0.5463 1.5639
C 1.4639 -0.0367 2.5025
C 0.1137 -0.4658 2.3693
C -0.5599 -1.1677 3.5111
C -0.2228 -2.6571 3.5318
O -0.7105 -3.3346 2.3905
C -0.5009 -0.2578 1.1618
C 0.2190 0.3669 0.1161
N -0.3997 0.5727 -1.0759
H -2.3041 2.2498 -4.8704
H -3.2290 0.7495 -4.5773
H -1.6844 0.7054 -5.4750
H 2.1281 2.0626 -2.7130
H 3.2932 1.6807 -0.4993
H 1.9671 -0.1885 3.4522
H -1.6410 -1.0562 3.4311
H -0.2450 -0.7250 4.4584
H -0.7030 -3.1294 4.3860
H 0.8587 -2.7921 3.6337
H -0.2724 -2.9731 1.6162
H -1.5278 -0.5483 0.9823

Fc1ccc(Cc2cccc3ccnnc23)cc1, C15H11FN2:

Frequencies (harmonic, cm-1): 15, 40, 53, 113, 155, 175, 195, 250, 330, 350, 396, 420, 424, 440, 471, 476, 494, 525, 534, 568, 617, 645, 678, 713, 746, 768, 780, 820, 827, 834, 850, 860, 873, 903, 926, 935, 957, 981, 989, 997, 1036, 1038, 1078, 1092, 1112, 1125, 1177, 1185, 1193, 1208, 1225, 1262, 1275, 1298, 1314, 1320, 1337, 1345, 1424, 1448, 1458, 1462, 1483, 1528, 1550, 1597, 1630, 1644, 1657, 1662, 3059, 3123, 3174, 3176, 3185, 3187, 3199, 3203, 3212, 3214, 3216
Zero-point energy: 140.4 kcal/mol
Entropy at 298.15 K (vibrations below 60 cm^-1 counted as 60): 484.3 J/(mol K)
Rotational constants (GHz): 0.773, 0.263, 0.225

29
Fc1ccc(Cc2cccc3ccnnc23)cc1 C15H11FN2
F -3.9300 -3.0816 -1.6358
C -2.8199 -2.3216 -1.6368
C -2.9506 -0.9458 -1.6454
C -1.7979 -0.1674 -1.6488
C -0.5354 -0.7587 -1.6448
C 0.7208 0.0843 -1.6280
C 1.2589 0.2656 -0.2325
C 2.2664 -0.5269 0.2563
C 2.7419 -0.3974 1.5845
C 2.2078 0.5343 2.4306
C 1.1752 1.3841 1.9631
C 0.5660 2.3830 2.7372
C -0.4164 3.1379 2.1525
N -0.8216 2.9785 0.8665
N -0.2718 2.0585 0.1271
C 0.7038 1.2546 0.6358
C -0.4459 -2.1501 -1.6347
C -1.5861 -2.9453 -1.6317
H -3.9343 -0.5005 -1.6504
H -1.8749 0.9105 -1.6386
H 0.5097 1.0572 -2.0662
H 1.4876 -0.4023 -2.2314
H 2.7116 -1.2731 -0.3888
H 3.5379 -1.0449 1.9245
H 2.5621 0.6395 3.4469
H 0.8659 2.5515 3.7627
H -0.9296 3.9234 2.6868
H 0.5276 -2.6237 -1.6318
H -1.5288 -4.0235 -1.6289

NCc1cccc(C(=O)OCC2CC2)c1, C12H15NO2:

Frequencies (harmonic, cm-1): 26, 30, 41, 70, 85, 131, 164, 168, 238, 252, 279, 292, 330, 371, 415, 434, 458, 505, 553, 602, 680, 705, 761, 779, 790, 817, 830, 852, 854, 878, 936, 939, 953, 957, 999, 1007, 1012, 1020, 1042, 1055, 1075, 1086, 1111, 1133, 1138, 1177, 1184, 1205, 1217, 1225, 1236, 1289, 1314, 1320, 1337, 1348, 1388, 1422, 1443, 1477, 1482, 1497, 1514, 1521, 1524, 1634, 1656, 1662, 1770, 3002, 3060, 3076, 3132, 3148, 3156, 3173, 3188, 3191, 3204, 3223, 3236, 3252, 3500, 3590
Zero-point energy: 158.4 kcal/mol
Entropy at 298.15 K (vibrations below 60 cm^-1 counted as 60): 504.4 J/(mol K)
Rotational constants (GHz): 1.683, 0.248, 0.229

30
NCc1cccc(C(=O)OCC2CC2)c1 C12H15NO2
N 1.7689 3.4999 3.5337
C 1.3730 3.3509 2.1335
C 1.4241 1.9044 1.7164
C 2.5409 1.1200 2.0150
C 2.5981 -0.2083 1.6142
C 1.5397 -0.7777 0.9134
C 0.4203 -0.0045 0.6188
C -0.7532 -0.5517 -0.1122
O -1.7359 0.0957 -0.3842
O -0.5989 -1.8494 -0.4199
C -1.6844 -2.4694 -1.1387
C -1.4460 -2.4461 -2.6134
C -2.6484 -2.4791 -3.5164
C -1.8282 -1.2258 -3.4013
C 0.3681 1.3306 1.0213
H 1.7789 4.4775 3.7915
H 1.0925 3.0433 4.1323
H 0.3752 3.7415 1.9093
H 2.0821 3.9234 1.5328
H 3.3552 1.5615 2.5725
H 3.4687 -0.8039 1.8488
H 1.5751 -1.8102 0.6022
H -2.6119 -1.9566 -0.8910
H -1.7157 -3.4881 -0.7590
H -0.5729 -2.9899 -2.9461
H -2.5798 -3.0562 -4.4249
H -3.6211 -2.4835 -3.0467
H -2.2455 -0.3995 -2.8473
H -1.2032 -0.9565 -4.2383
H -0.5156 1.9078 0.7837